## Proton affinities, computed (isolated molecules, 298.15 K, ±2 kJ/mol)

### COCC(=O)N(C)CC(C)C

ion formed	atom	proton affinity (kJ/mol)
COCC(=[OH+])N(C)CC(C)C	O	950

### COCC(=O)N(C)CC(F)(F)F

ion formed	atom	proton affinity (kJ/mol)
COCC(=[OH+])N(C)CC(F)(F)F	O	903

### COCC(=O)N(C)CC(N)=O

ion formed	atom	proton affinity (kJ/mol)
COCC(=[OH+])N(C)CC(N)=O	O	933

### COCC(=O)N(C)CC1CC1

ion formed	atom	proton affinity (kJ/mol)
COCC(=[OH+])N(C)CC1CC1	O	947